Calculated positions (Å) and forces (kcal/mol/Å, ±0.2), distorted molecules. Atoms in the order of the SMILES, hydrogens last

Fc1ccc(COCOCCCl)cc1

Energy above the relaxed shape: 15.8 kcal/mol

F1: at (-2.397, 3.111, -1.120); force (0.0, -0.1, 1.4)
C2: at (-1.345, 2.433, -0.636); force (7.3, -5.1, 6.5)
C3: at (-0.413, 1.922, -1.522); force (-0.9, 0.7, -1.7)
C4: at (0.676, 1.227, -1.012); force (-5.6, 2.9, 9.1)
C5: at (0.820, 1.030, 0.362); force (-17.4, 6.1, 53.2)
C6: at (2.013, 0.278, 0.893); force (2.4, -1.0, -3.5)
O7: at (2.201, -0.990, 0.278); force (0.7, -1.7, -0.5)
C8: at (1.489, -2.027, 0.890); force (0.3, 0.8, 0.2)
O9: at (0.102, -1.880, 0.811); force (-0.4, -0.3, -0.1)
C10: at (-0.396, -2.028, -0.510); force (0.4, 0.2, 0.0)
C11: at (-1.773, -1.413, -0.523); force (0.5, 0.6, -0.2)
Cl12: at (-2.456, -1.536, -2.164); force (-0.2, -0.1, 0.0)
C13: at (-0.130, 1.531, 1.350); force (-24.0, 39.1, -255.6)
C14: at (-1.232, 2.263, 0.732); force (27.0, -20.6, 44.8)
H15: at (-0.546, 2.072, -2.583); force (0.1, -0.1, -0.1)
H16: at (1.417, 0.821, -1.687); force (0.3, -0.4, 1.5)
H17: at (2.926, 0.836, 0.687); force (0.8, -0.1, 0.2)
H18: at (1.924, 0.159, 1.977); force (0.3, -0.3, -0.2)
H19: at (1.713, -2.068, 1.958); force (0.0, -0.1, 0.0)
H20: at (1.819, -2.938, 0.389); force (0.2, -0.3, -0.1)
H21: at (-0.440, -3.087, -0.781); force (0.0, -0.2, 0.0)
H22: at (0.245, -1.508, -1.223); force (0.0, 0.0, 0.1)
H23: at (-1.722, -0.359, -0.266); force (-0.1, -0.2, 0.1)
H24: at (-2.445, -1.928, 0.155); force (-0.3, -0.2, 0.1)
H25: at (-0.049, 1.390, 2.288); force (12.6, -22.4, 147.9)
H26: at (-1.987, 2.669, 1.387); force (-4.0, 2.8, -3.0)

COC(=O)[C@@H]1C(=O)NC(=O)[C@@H]1OC(F)(F)F

Energy above the relaxed shape: 28.9 kcal/mol

C1: at (-0.908, 2.436, 1.402); force (0.8, 24.6, 16.6)
O2: at (-0.627, 1.045, 1.195); force (5.3, 5.6, -5.2)
C3: at (-1.291, 0.525, 0.167); force (31.2, -31.1, 15.6)
O4: at (-2.074, 1.099, -0.490); force (-38.3, 24.8, -31.0)
C5: at (-0.849, -0.919, -0.138); force (86.3, 54.1, 99.4)
C6: at (-0.789, -1.690, 1.160); force (-37.7, -29.4, 98.7)
O7: at (-1.751, -2.101, 1.869); force (74.3, 27.9, -63.7)
N8: at (0.587, -1.756, 1.623); force (-87.0, 74.6, -175.6)
C9: at (1.457, -1.185, 0.707); force (40.5, -28.9, 31.8)
O10: at (2.670, -1.128, 0.814); force (-34.3, 8.7, -2.7)
C11: at (0.649, -0.915, -0.500); force (-11.8, -0.9, -90.0)
O12: at (1.103, 0.293, -1.147); force (1.0, 1.5, -4.9)
C13: at (1.123, 0.332, -2.513); force (6.6, -35.0, 7.7)
F14: at (-0.073, -0.052, -3.018); force (14.7, 18.8, 2.8)
F15: at (1.475, 1.550, -2.877); force (-13.1, -15.9, 0.5)
F16: at (2.015, -0.558, -3.056); force (-15.4, 21.9, 15.6)
H17: at (-0.269, 2.708, 2.256); force (-9.1, -2.5, -7.7)
H18: at (-1.974, 2.563, 1.672); force (15.4, -0.7, -6.1)
H19: at (-0.642, 3.122, 0.555); force (-6.6, -25.8, 10.7)
H20: at (-1.506, -1.309, -0.754); force (-64.9, -45.0, -76.9)
H21: at (0.820, -2.110, 2.416); force (41.4, -62.8, 141.5)
H22: at (0.816, -1.758, -1.240); force (0.7, 15.5, 22.9)

CC(C)(C)c1ccc(CO)o1

Energy above the relaxed shape: 41.9 kcal/mol

C1: at (2.117, -0.940, 0.074); force (-15.9, 3.0, -92.8)
C2: at (0.813, -0.764, -0.910); force (65.1, 27.5, 55.0)
C3: at (1.312, -0.269, -2.271); force (25.9, -17.4, 5.3)
C4: at (0.037, -2.052, -0.872); force (10.1, 26.9, -160.9)
C5: at (0.030, 0.302, -0.263); force (-20.9, 82.0, -43.2)
C6: at (-0.378, 1.582, -0.762); force (1.6, -45.2, 23.5)
C7: at (-1.246, 2.160, 0.300); force (61.0, 4.2, -109.2)
C8: at (-1.199, 1.318, 1.249); force (20.3, -105.5, 108.8)
C9: at (-1.734, 1.236, 2.597); force (-91.6, 5.5, 39.3)
O10: at (-2.847, 0.215, 2.717); force (5.4, 69.7, 7.4)
O11: at (-0.413, 0.129, 0.992); force (-30.2, 42.3, -6.8)
H12: at (2.743, -1.683, -0.412); force (-0.6, -12.4, 8.3)
H13: at (1.800, -1.177, 1.016); force (-12.5, -18.4, 54.3)
H14: at (2.725, -0.064, 0.065); force (2.0, 21.5, 3.8)
H15: at (1.945, 0.694, -2.254); force (-28.3, -35.6, 3.9)
H16: at (0.416, -0.180, -2.849); force (-6.1, 11.2, -20.9)
H17: at (1.929, -1.097, -2.710); force (-10.0, 19.2, 4.7)
H18: at (-0.250, -2.273, 0.040); force (-33.5, -28.8, 100.5)
H19: at (0.678, -2.811, -1.338); force (-6.5, -4.4, 9.4)
H20: at (-0.860, -1.926, -1.598); force (26.5, -8.7, 31.6)
H21: at (-0.120, 2.016, -1.736); force (-6.2, -7.8, 15.2)
H22: at (-1.644, 3.106, 0.269); force (-24.4, 39.7, 2.7)
H23: at (-2.343, 2.150, 2.902); force (26.4, -19.0, -17.0)
H24: at (-1.086, 1.035, 3.437); force (18.0, -1.7, -7.4)
H25: at (-2.518, -0.611, 2.479); force (24.6, -47.6, -15.4)

COC(=O)[C@@H]1CCC=C[C@H]1c1ccccc1

Energy above the relaxed shape: 52.1 kcal/mol

C1: at (2.815, 1.962, 1.757); force (-42.2, 198.7, -55.9)
O2: at (1.835, 1.780, 0.777); force (-14.0, -17.0, -53.8)
C3: at (0.666, 1.198, 1.123); force (28.2, 48.5, -138.8)
O4: at (0.403, 1.042, 2.216); force (-43.4, -40.4, 163.8)
C5: at (-0.354, 1.041, -0.024); force (31.6, 42.2, 4.9)
C6: at (-1.339, 2.245, 0.059); force (42.4, -3.9, -89.5)
C7: at (-2.266, 2.087, -1.185); force (33.3, 79.8, 9.0)
C8: at (-2.808, 0.799, -1.376); force (58.5, -96.7, 64.4)
C9: at (-2.298, -0.304, -0.711); force (-29.7, 26.9, -47.6)
C10: at (-1.087, -0.244, 0.143); force (8.0, -35.0, -8.8)
C11: at (-0.102, -1.441, -0.128); force (-21.7, 37.2, 68.6)
C12: at (0.450, -2.024, 1.032); force (65.6, -79.7, -156.4)
C13: at (1.395, -3.088, 0.790); force (-39.2, 35.7, -17.4)
C14: at (1.663, -3.528, -0.518); force (20.4, 3.2, 52.6)
C15: at (1.135, -2.868, -1.573); force (-4.4, 1.6, -26.3)
C16: at (0.290, -1.805, -1.384); force (-12.9, -15.1, 17.5)
H17: at (2.410, 2.748, 2.497); force (17.6, -27.9, -18.2)
H18: at (3.021, 1.164, 2.218); force (44.1, -140.8, 77.6)
H19: at (3.629, 2.468, 1.179); force (-8.0, -19.7, 20.1)
H20: at (0.164, 1.121, -0.988); force (-1.4, -6.3, 4.7)
H21: at (-0.828, 3.239, 0.012); force (-6.5, -20.8, 3.5)
H22: at (-1.881, 2.152, 0.905); force (-40.8, -2.3, 65.1)
H23: at (-3.069, 2.795, -1.083); force (-13.6, 11.0, 4.5)
H24: at (-1.755, 2.481, -2.091); force (0.4, -9.9, 8.1)
H25: at (-3.579, 0.660, -2.013); force (-55.4, -8.5, -43.9)
H26: at (-2.737, -1.290, -0.924); force (3.7, 11.0, 6.5)
H27: at (-1.426, -0.276, 1.177); force (5.0, -7.5, 6.3)
H28: at (0.256, -1.737, 1.934); force (-30.2, 40.7, 117.8)
H29: at (1.893, -3.554, 1.590); force (9.9, -12.1, 22.8)
H30: at (2.402, -4.298, -0.615); force (1.2, -9.2, -7.4)
H31: at (1.342, -3.192, -2.564); force (4.7, -4.2, -14.9)
H32: at (-0.279, -1.412, -2.157); force (-11.3, 20.5, -38.9)